Distorted molecules, calculated positions (Å) and forces (eV/Å, ±0.009). Atoms in the order of the SMILES, hydrogens last

O=C(O)[C@@H](Cl)C[C@H]1CO1

Energy above the relaxed shape: 1.23 eV

O1: at (2.07, -1.68, 0.89); force (-0.01, -0.01, 0.00)
C2: at (1.63, -1.56, -0.22); force (0.02, -0.01, 0.03)
O3: at (2.23, -2.05, -1.32); force (-0.03, 0.03, 0.02)
C4: at (0.35, -0.83, -0.56); force (-0.18, 0.11, -0.11)
Cl5: at (-0.88, -2.08, -0.94); force (0.01, 0.01, 0.00)
C6: at (-0.12, 0.06, 0.57); force (2.87, -0.24, 0.76)
C7: at (-1.14, 0.97, 0.23); force (-7.82, -6.34, -2.05)
C8: at (-1.45, 2.26, 0.57); force (0.32, 3.38, 1.44)
O9: at (-1.07, 1.90, -0.76); force (1.47, 1.54, -1.14)
H10: at (3.02, -2.52, -1.01); force (-0.01, 0.00, 0.00)
H11: at (0.48, -0.26, -1.48); force (0.01, -0.02, 0.01)
H12: at (0.70, 0.73, 0.83); force (0.80, -0.42, 0.21)
H13: at (-0.32, -0.56, 1.45); force (-0.21, 0.22, -0.05)
H14: at (-2.23, 0.30, -0.02); force (2.81, 1.50, 0.89)
H15: at (-0.66, 2.72, 1.16); force (0.00, 0.70, -0.19)
H16: at (-2.43, 2.71, 0.66); force (-0.04, -0.45, 0.17)

N#CCCOC(=O)/C=C/[SiH3]

Energy above the relaxed shape: 0.62 eV

N1: at (0.76, 2.60, 3.05); force (7.52, 12.55, 0.52)
C2: at (0.21, 1.69, 3.02); force (-7.52, -12.57, -0.52)
C3: at (-0.52, 0.43, 2.96); force (0.00, 0.01, 0.01)
C4: at (0.32, -0.69, 2.38); force (-0.04, 0.02, 0.04)
O5: at (0.75, -0.39, 1.05); force (0.02, 0.01, 0.00)
C6: at (-0.19, -0.56, 0.09); force (-0.09, -0.03, 0.03)
O7: at (-1.32, -0.93, 0.33); force (0.07, 0.02, -0.02)
C8: at (0.35, -0.23, -1.24); force (0.01, 0.01, -0.01)
C9: at (-0.41, -0.32, -2.34); force (-0.02, -0.01, 0.00)
Si10: at (0.21, 0.07, -4.04); force (-0.01, -0.01, 0.00)
H11: at (-0.82, 0.16, 3.98); force (0.00, 0.00, -0.03)
H12: at (-1.42, 0.56, 2.37); force (0.01, -0.01, 0.01)
H13: at (-0.26, -1.61, 2.38); force (0.01, 0.00, 0.00)
H14: at (1.24, -0.83, 2.94); force (0.00, 0.00, -0.01)
H15: at (1.39, 0.10, -1.27); force (0.01, 0.00, 0.00)
H16: at (-1.43, -0.66, -2.18); force (0.01, 0.00, -0.01)
H17: at (0.09, -1.12, -4.91); force (0.00, 0.01, 0.00)
H18: at (-0.60, 1.16, -4.63); force (0.00, 0.00, 0.00)
H19: at (1.62, 0.49, -3.95); force (0.00, 0.00, 0.00)

COC(=O)CBc1ccc(OC)cc1

Energy above the relaxed shape: 2.28 eV

C1: at (-3.75, 1.04, 3.99); force (4.35, 2.86, 3.82)
O2: at (-2.46, 0.85, 3.32); force (-0.32, 2.15, 0.68)
C3: at (-2.27, -0.30, 2.78); force (-1.49, -4.95, 1.46)
O4: at (-3.11, -1.24, 2.95); force (2.25, 2.41, -1.16)
C5: at (-0.92, -0.47, 2.11); force (-2.71, -2.42, 0.12)
B6: at (-1.12, -0.08, 0.67); force (0.83, 1.96, -3.25)
C7: at (0.12, -0.09, -0.35); force (-1.30, -1.72, 1.83)
C8: at (1.35, -0.71, -0.04); force (1.82, 0.52, 3.87)
C9: at (2.48, -0.70, -0.84); force (-1.94, -0.60, -1.16)
C10: at (2.23, -0.29, -2.23); force (2.22, -1.00, 4.34)
O11: at (3.40, -0.39, -2.90); force (-1.60, 0.80, -1.37)
C12: at (3.20, 0.06, -4.23); force (3.28, -5.32, -2.33)
C13: at (1.01, 0.23, -2.60); force (1.03, -1.21, 1.42)
C14: at (-0.02, 0.24, -1.65); force (-0.71, 1.79, -2.50)
H15: at (-4.44, 0.97, 3.28); force (-3.33, -0.36, -2.67)
H16: at (-3.64, 2.15, 4.43); force (-0.52, -2.56, -1.07)
H17: at (-3.84, 0.34, 4.82); force (-0.15, 0.07, -0.47)
H18: at (-0.17, 0.07, 2.59); force (1.50, 1.02, 0.92)
H19: at (-0.69, -1.58, 2.10); force (-0.12, 1.04, 0.27)
H20: at (-2.17, 0.49, 0.24); force (1.00, -0.90, 0.51)
H21: at (1.53, -0.95, 1.12); force (-0.43, 0.13, -2.63)
H22: at (3.41, -1.18, -0.47); force (-0.63, 0.69, -0.75)
H23: at (3.09, 1.04, -4.33); force (-1.17, 4.26, 0.08)
H24: at (2.44, -0.55, -4.79); force (0.62, 0.78, 0.78)
H25: at (4.21, -0.12, -4.76); force (-1.56, 0.00, 0.74)
H26: at (0.94, 0.54, -3.59); force (-0.87, 0.75, -1.68)
H27: at (-0.95, 0.69, -2.00); force (-0.07, -0.19, 0.20)

Cl[C@@H]1C=CCC[C@@H]1Oc1ccccc1

Energy above the relaxed shape: 1.46 eV

Cl1: at (0.91, 0.55, 2.45); force (-0.07, -0.39, -0.75)
C2: at (0.97, -0.56, 0.99); force (1.88, -1.27, 1.11)
C3: at (2.31, -1.30, 1.02); force (-1.93, -2.79, 4.05)
C4: at (3.34, -1.06, 0.26); force (1.35, 0.02, -2.46)
C5: at (3.32, -0.02, -0.83); force (-0.36, 1.47, 0.87)
C6: at (2.12, 0.98, -0.63); force (1.75, -1.49, 2.70)
C7: at (0.91, 0.15, -0.32); force (-2.12, 1.41, -0.25)
O8: at (-0.20, 1.11, -0.24); force (1.63, -0.06, -0.87)
C9: at (-1.44, 0.67, -0.21); force (-2.13, 0.41, 1.35)
C10: at (-1.84, -0.66, -0.45); force (4.01, 2.66, -0.13)
C11: at (-3.09, -0.96, -0.37); force (-5.89, -3.84, -0.68)
C12: at (-4.10, -0.09, -0.07); force (-1.07, 3.21, 1.21)
C13: at (-3.78, 1.26, 0.26); force (3.75, -2.83, -1.17)
C14: at (-2.42, 1.64, 0.24); force (0.56, -1.55, -1.22)
H15: at (0.17, -1.30, 1.17); force (0.29, 0.67, -0.31)
H16: at (2.44, -2.18, 1.84); force (-0.56, 2.27, -1.95)
H17: at (4.20, -1.74, 0.26); force (-0.23, 0.43, 0.28)
H18: at (3.22, -0.46, -1.82); force (0.35, -0.29, -0.26)
H19: at (4.26, 0.52, -0.71); force (-0.20, -0.04, -0.60)
H20: at (1.98, 1.69, -1.38); force (-0.36, 0.63, -1.67)
H21: at (2.34, 1.60, 0.27); force (-0.21, -0.50, -0.44)
H22: at (0.72, -0.60, -1.12); force (0.08, 0.41, 0.30)
H23: at (-1.15, -1.36, -0.80); force (1.04, -0.99, -0.31)
H24: at (-3.51, -1.99, -0.63); force (1.13, 1.12, 0.34)
H25: at (-5.15, -0.32, -0.06); force (0.14, -0.56, -0.12)
H26: at (-4.46, 1.99, 0.46); force (-2.44, 1.94, 0.72)
H27: at (-2.03, 2.64, 0.36); force (-0.36, -0.06, 0.27)

CC(=O)[C@@H](C=O)/C=C\CC#N

Energy above the relaxed shape: 0.45 eV

C1: at (0.89, -2.19, -0.96); force (-0.40, 0.36, 0.47)
C2: at (-0.11, -1.81, 0.14); force (1.27, 2.18, -3.14)
O3: at (-0.47, -2.52, 1.00); force (-0.91, -1.64, 2.16)
C4: at (-0.68, -0.34, 0.00); force (-0.86, -2.02, -0.09)
C5: at (-2.22, -0.47, -0.07); force (0.98, 0.69, -0.72)
O6: at (-2.80, 0.14, -0.93); force (-0.48, -0.38, 0.38)
C7: at (-0.35, 0.36, 1.24); force (1.46, 3.78, 0.65)
C8: at (0.20, 1.64, 1.27); force (-0.89, -3.22, -0.79)
C9: at (0.60, 2.39, 0.03); force (-2.47, 0.54, -0.06)
C10: at (1.62, 1.76, -0.72); force (3.97, -2.56, -2.24)
N11: at (2.49, 1.17, -1.28); force (-2.70, 1.81, 1.60)
H12: at (1.27, -3.19, -0.76); force (0.08, 0.08, -0.03)
H13: at (1.70, -1.44, -0.97); force (-0.36, -0.42, -0.13)
H14: at (0.36, -2.18, -1.92); force (0.26, 0.10, 0.29)
H15: at (-0.34, 0.13, -0.92); force (-0.05, -0.04, 0.21)
H16: at (-2.71, -1.10, 0.70); force (0.03, 0.12, -0.18)
H17: at (-0.58, -0.10, 2.18); force (-0.07, -0.27, 0.14)
H18: at (0.46, 2.05, 2.20); force (0.14, 0.48, 0.92)
H19: at (0.90, 3.40, 0.28); force (0.12, 0.32, 0.01)
H20: at (-0.31, 2.47, -0.64); force (0.89, 0.10, 0.55)

COC(=O)[C@@H]1O[C@H]1CC#N

Energy above the relaxed shape: 0.47 eV

C1: at (-2.56, 2.19, -0.18); force (2.23, -1.58, 0.37)
O2: at (-1.89, 0.92, 0.06); force (-0.19, -0.14, -0.05)
C3: at (-0.61, 1.01, 0.47); force (-3.30, -4.33, -0.44)
O4: at (-0.04, 1.99, 0.64); force (2.69, 4.04, 0.69)
C5: at (-0.08, -0.40, 0.70); force (0.00, 0.61, -1.19)
O6: at (0.89, -0.48, 1.70); force (0.79, -0.15, 1.35)
C7: at (1.35, -0.58, 0.38); force (0.54, -1.05, -0.61)
C8: at (1.90, -1.95, -0.07); force (-1.82, 0.91, 0.80)
C9: at (1.88, -2.05, -1.50); force (0.19, -0.28, -4.52)
N10: at (1.88, -2.11, -2.69); force (-0.05, 0.22, 3.73)
H11: at (-2.54, 2.72, 0.72); force (-0.21, 0.94, 1.07)
H12: at (-1.99, 2.67, -0.93); force (0.32, 0.90, -0.86)
H13: at (-3.51, 1.92, -0.50); force (-1.89, -0.32, -0.58)
H14: at (-0.73, -1.25, 0.62); force (-0.33, 0.09, -0.08)
H15: at (1.94, 0.25, 0.04); force (-0.08, 0.44, -0.07)
H16: at (1.26, -2.72, 0.35); force (-0.20, -0.25, 0.05)
H17: at (2.86, -2.12, 0.32); force (1.32, -0.04, 0.36)